**Computed heats of reaction (gas phase, 298.15 K, ±0.5 kcal/mol)**

reaction: heat of reaction (kcal/mol)
C=CC=C=CCCl + bromine (BrBr) -> C=CC=C(Br)C(Br)CCl: -40.2
C=CC=C=CCCl + water (O) -> OCCC=C=CCCl: -6.7